## Calculated conformers (gas phase, atoms numbered as in the SMILES, hydrogens last, machine-learned potential, ±0.4 kJ/mol)

### CC(=O)OC=C=CC(F)(F)F

conformer: shape, energy above the lowest (kJ/mol)
1: C1-C2-O4-C5 -179°; C2-O4-C5-C6 -178°; C6-C7-C8-F9 121°, 0.00
2: C1-C2-O4-C5 179°; C2-O4-C5-C6 178°; C6-C7-C8-F9 60°, 5.85
3: C1-C2-O4-C5 -178°; C2-O4-C5-C6 3°; C6-C7-C8-F9 123°, 7.18

### NC(=O)c1ncccc1-c1ccc(F)cc1

1: H17-N1-C2-O3 166°; N1-C2-C4-N5 20°; C8-C9-C10-C11 -123°, 0.00
2: H17-N1-C2-O3 1°; N1-C2-C4-N5 1°; C8-C9-C10-C11 89°, 2.15

### C=CC[C@@H](OC(C)=O)C(C)(C)C

1: C1-C2-C3-C4 -117°; C2-C3-C4-O5 62°; C3-C4-O5-C6 -105°; C4-O5-C6-C7 177°; C3-C4-C9-C10 -58°, 0.00
2: C1-C2-C3-C4 120°; C2-C3-C4-O5 66°; C3-C4-O5-C6 -126°; C4-O5-C6-C7 -180°; C3-C4-C9-C10 -177°, 3.18
3: C1-C2-C3-C4 10°; C2-C3-C4-O5 71°; C3-C4-O5-C6 -129°; C4-O5-C6-C7 179°; C3-C4-C9-C10 -55°, 3.42
4: C1-C2-C3-C4 131°; C2-C3-C4-O5 147°; C3-C4-O5-C6 -80°; C4-O5-C6-C7 180°; C3-C4-C9-C10 57°, 7.19
5: C1-C2-C3-C4 -134°; C2-C3-C4-O5 -59°; C3-C4-O5-C6 -85°; C4-O5-C6-C7 -179°; C3-C4-C9-C10 52°, 7.24